# Isomers, calculated (gas phase, 298.15 K, machine-learned potential, ±1.1 kJ/mol)

## C12H17N3O2S

| isomer | relative enthalpy (kJ/mol) |
| --- | --- |
| COc1cccc(S[C@]2(/C=N\O)CCNCN2)c1 | 7.8 |
| COc1cccc(S[C@]2(/C=N/O)CCNCN2)c1 | 0.0 |

## C12H19FO

| isomer | relative enthalpy (kJ/mol) |
| --- | --- |
| CC[C@H]1[C@@H]2C[C@H]2C[C@H](F)C[C@H]1C(C)=O | 31.2 |
| CC[C@H]1[C@H]2C[C@H]2C[C@@H](F)C[C@@H]1C(C)=O | 0.0 |
| CC[C@H]1[C@H]2C[C@H]2C[C@H](F)C[C@H]1C(C)=O | 0.2 |
| CC[C@H]1[C@H]2C[C@@H]2C[C@H](F)C[C@H]1C(C)=O | 43.4 |

## C14H17FO2

| isomer | relative enthalpy (kJ/mol) |
| --- | --- |
| CC(C)(C)/C(O)=C\C(=O)Cc1ccc(F)cc1 | 62.2 |
| CC(C)(C)/C(O)=C/C(=O)Cc1ccc(F)cc1 | 0.0 |

## C8H7N3

| isomer | relative enthalpy (kJ/mol) |
| --- | --- |
| [N-]=[N+]=N/C=C\c1ccccc1 | 0.7 |
| [N-]=[N+]=N/C=C/c1ccccc1 | 0.0 |

## C14H10N4

| isomer | relative enthalpy (kJ/mol) |
| --- | --- |
| C(=N\c1ccc2cncnc2c1)/c1ccccn1 | 0.0 |
| C(=N/c1ccc2cncnc2c1)/c1ccccn1 | 20.7 |

## C8H11ClO3

| isomer | relative enthalpy (kJ/mol) |
| --- | --- |
| CC(=O)CCOC(=O)/C=C\CCl | 5.1 |
| CC(=O)CCOC(=O)/C=C/CCl | 0.0 |